Vibrations (computed, isolated molecules, harmonic)

C1CC[C@H]2CC[C@H]3CCCC[C@@H]3[C@@H]2NC1, C14H25N:

Harmonic vibrations (cm^-1): 68, 80, 134, 149, 187, 208, 244, 267, 302, 314, 336, 353, 362, 398, 415, 428, 467, 492, 528, 562, 592, 683, 746, 761, 787, 806, 828, 853, 872, 874, 887, 915, 935, 962, 971, 983, 1005, 1020, 1054, 1063, 1070, 1079, 1097, 1103, 1114, 1126, 1127, 1151, 1157, 1175, 1197, 1206, 1210, 1232, 1246, 1270, 1278, 1283, 1287, 1308, 1315, 1326, 1331, 1341, 1347, 1359, 1364, 1369, 1379, 1381, 1382, 1386, 1391, 1396, 1397, 1404, 1416, 1434, 1483, 1485, 1487, 1490, 1491, 1492, 1500, 1503, 1506, 1511, 1514, 2887, 2965, 2971, 2983, 3006, 3010, 3014, 3014, 3020, 3020, 3026, 3029, 3030, 3038, 3054, 3059, 3062, 3064, 3070, 3075, 3076, 3079, 3088, 3089, 3540
Zero-point energy: 236.0 kcal/mol
Entropy at 298.15 K (vibrations below 60 cm^-1 counted as 60): 467.4 J/(mol K)
Rotational constants (GHz): 1.111, 0.407, 0.332

N#Cc1ccc([C@H](N)Cc2cccs2)cc1, C13H12N2S:

Harmonic vibrations (cm^-1): 27, 33, 41, 57, 95, 135, 140, 230, 256, 269, 302, 319, 365, 409, 452, 478, 515, 529, 556, 564, 582, 614, 655, 683, 711, 736, 753, 772, 827, 848, 854, 861, 869, 875, 915, 925, 978, 1000, 1007, 1039, 1060, 1096, 1109, 1124, 1155, 1192, 1205, 1218, 1226, 1260, 1294, 1304, 1321, 1341, 1376, 1398, 1404, 1446, 1474, 1484, 1545, 1579, 1613, 1652, 1662, 2280, 2971, 3046, 3100, 3178, 3200, 3208, 3209, 3214, 3225, 3256, 3495, 3583
Zero-point energy: 138.4 kcal/mol
Entropy at 298.15 K (vibrations below 60 cm^-1 counted as 60): 506.2 J/(mol K)
Rotational constants (GHz): 1.786, 0.180, 0.172